Conformers of COC(=O)c1cc(NN)c(/N=C/c2nnco2)nn1 (calculated, gas phase, atoms numbered as in the SMILES, hydrogens last, from a machine-learned potential, ±0.1 kcal/mol):

{"conformer": "1", "shape": "C1-O2-C3-O4 0°; O2-C3-C5-C6 178°; C6-C7-N8-N9 17°; C7-N8-N9-H25 -77°; C7-C10-N11-C12 -158°", "energy_above_the_lowest_kcal_per_mol": 0.00}
{"conformer": "2", "shape": "C1-O2-C3-O4 -1°; O2-C3-C5-C6 177°; C6-C7-N8-N9 -17°; C7-N8-N9-H25 138°; C7-C10-N11-C12 161°", "energy_above_the_lowest_kcal_per_mol": 1.79}
{"conformer": "3", "shape": "C1-O2-C3-O4 0°; O2-C3-C5-C6 -8°; C6-C7-N8-N9 18°; C7-N8-N9-H25 -140°; C7-C10-N11-C12 -162°", "energy_above_the_lowest_kcal_per_mol": 1.91}
{"conformer": "4", "shape": "C1-O2-C3-O4 0°; O2-C3-C5-C6 -180°; C6-C7-N8-N9 16°; C7-N8-N9-H25 -76°; C7-C10-N11-C12 -161°", "energy_above_the_lowest_kcal_per_mol": 1.94}